Calculated positions (Å), a relaxed molecule. Atoms in no particular order

atom x y z
C1 0.911 -0.870 -0.517
N2 1.217 0.898 2.405
H3 -0.007 2.018 0.962
C4 0.590 -1.172 0.929
H5 1.879 -1.201 -0.869
C6 -1.247 0.346 -1.022
H7 -2.003 -0.445 -1.027
C8 0.948 -0.041 1.786
O9 -1.356 0.900 0.274
H10 1.142 -2.049 1.265
H11 0.454 -0.060 -2.369
H12 -1.538 1.094 -1.759
C13 0.110 -0.211 -1.354
H14 -0.471 -1.365 1.070
O15 -0.626 2.154 0.228

Bonds of each atom but hydrogen, with their lengths:
C1: C4 1.512, H5 1.082, C13 1.333
N2: C8 1.156
C4: C1 1.512, C8 1.463, H10 1.089, H14 1.088
C6: H7 1.094, O9 1.414, H12 1.090, C13 1.504
C8: N2 1.156, C4 1.463
O9: C6 1.414, O15 1.452
C13: C1 1.333, C6 1.504, H11 1.082
O15: H3 0.970, O9 1.452

Double bond: C1=C13
Triple bond: N2#C8

SMILES: N#CC/C=C\COO

Atoms in the order of the SMILES: N2, C8, C4, C1, C13, C6, O9, O15